**Computed conformers (isolated molecules, atoms numbered as in the SMILES, hydrogens last, ±0.4 kJ/mol)**

O=C[C@H]1CC[C@H](Br)[C@H](F)C1

conformer: shape | energy above the lowest (kJ/mol)
1: O1-C2-C3-C4 -118°; C2 on C3 equatorial; Br7 on C6 equatorial; F9 on C8 axial | 0.0
2: O1-C2-C3-C4 -122°; C2 on C3 axial; Br7 on C6 axial; F9 on C8 equatorial | 1.6
3: O1-C2-C3-C4 3°; C2 on C3 axial; Br7 on C6 axial; F9 on C8 equatorial | 2.3
4: O1-C2-C3-C4 121°; C2 on C3 equatorial; Br7 on C6 equatorial; F9 on C8 axial | 5.5
5: O1-C2-C3-C4 136°; C2 on C3 axial; Br7 on C6 axial; F9 on C8 equatorial | 15.8

O=C[C@H]1CC[C@H](Br)[C@@H](F)C1

1: O1-C2-C3-C4 13°; C2 on C3 axial; Br7 on C6 axial; F9 on C8 axial | 0.0
2: O1-C2-C3-C4 0°; C2 on C3 equatorial; Br7 on C6 equatorial; F9 on C8 equatorial | 5.0
3: O1-C2-C3-C4 118°; C2 on C3 equatorial; Br7 on C6 equatorial; F9 on C8 equatorial | 7.8
4: O1-C2-C3-C4 -179°; C2 on C3 axial; Br7 on C6 axial; F9 on C8 axial | 9.0
5: O1-C2-C3-C4 -164°; C2 on C3 axial; Br7 on C6 axial; F9 on C8 axial | 9.1

O=C[C@H]1CC[C@@H](Br)[C@H](F)C1

1: O1-C2-C3-C4 -123°; C2 on C3 equatorial; Br7 on C6 axial; F9 on C8 axial | 0.0
2: O1-C2-C3-C4 121°; C2 on C3 equatorial; Br7 on C6 axial; F9 on C8 axial | 3.8
3: O1-C2-C3-C4 -126°; C2 on C3 axial; Br7 on C6 equatorial; F9 on C8 equatorial | 6.0
4: O1-C2-C3-C4 125°; C2 on C3 axial; Br7 on C6 equatorial; F9 on C8 equatorial | 18.6
5: O1-C2-C3-C4 -2° | 29.6

O=C[C@H]1CC[C@@H](Br)[C@@H](F)C1

1: O1-C2-C3-C4 17°; C2 on C3 axial; Br7 on C6 equatorial; F9 on C8 axial | 0.0
2: O1-C2-C3-C4 6°; C2 on C3 equatorial; Br7 on C6 axial; F9 on C8 equatorial | 1.3
3: O1-C2-C3-C4 174°; C2 on C3 axial; Br7 on C6 equatorial; F9 on C8 axial | 7.5
4: O1-C2-C3-C4 -121° | 21.8
5: O1-C2-C3-C4 24° | 27.1

CC(C)CS[C@H]1CCCC[C@H]1C(=O)N[C@H]1CO[C@H](NO)[C@H]1[N+](=O)[O-]

1: C1-C2-C4-S5 63°; C2-C4-S5-C6 171°; C4-S5-C6-C7 75°; C10-C11-C12-O13 36°; C11-C12-N14-C15 -168°; S5 on C6 equatorial; C12 on C11 axial | 0.0
2: C1-C2-C4-S5 66°; C2-C4-S5-C6 -178°; C4-S5-C6-C7 93°; C10-C11-C12-O13 -81°; C11-C12-N14-C15 179°; S5 on C6 axial; C12 on C11 equatorial | 0.9
3: C1-C2-C4-S5 168°; C2-C4-S5-C6 168°; C4-S5-C6-C7 128°; C10-C11-C12-O13 -178°; C11-C12-N14-C15 174°; S5 on C6 axial; C12 on C11 equatorial; hydrogen bond N14-H···O23 2.08 Å | 2.1
4: C1-C2-C4-S5 65°; C2-C4-S5-C6 122°; C4-S5-C6-C7 147°; C10-C11-C12-O13 -176°; C11-C12-N14-C15 178°; S5 on C6 axial; C12 on C11 equatorial; hydrogen bond N14-H···O23 2.14 Å | 5.0
5: C1-C2-C4-S5 -168°; C2-C4-S5-C6 -170°; C4-S5-C6-C7 -20°; C10-C11-C12-O13 -2°; C11-C12-N14-C15 174°; S5 on C6 equatorial; C12 on C11 axial | 7.1

CC(C)CS[C@H]1CCCC[C@H]1C(=O)N[C@H]1CO[C@@H](NO)[C@@H]1[N+](=O)[O-]

1: C1-C2-C4-S5 63°; C2-C4-S5-C6 -92°; C4-S5-C6-C7 133°; C10-C11-C12-O13 178°; C11-C12-N14-C15 168°; S5 on C6 axial; C12 on C11 equatorial | 0.0
2: C1-C2-C4-S5 65°; C2-C4-S5-C6 172°; C4-S5-C6-C7 142°; C10-C11-C12-O13 -152°; C11-C12-N14-C15 169°; S5 on C6 axial; C12 on C11 equatorial | 18.7
3: C1-C2-C4-S5 174°; C2-C4-S5-C6 -177°; C4-S5-C6-C7 88°; C10-C11-C12-O13 -76°; C11-C12-N14-C15 -176°; S5 on C6 axial; C12 on C11 equatorial; hydrogen bond O20-H···O13 1.99 Å | 25.3
4: C1-C2-C4-S5 -64°; C2-C4-S5-C6 -178°; C4-S5-C6-C7 117°; C10-C11-C12-O13 174°; C11-C12-N14-C15 164°; S5 on C6 axial; C12 on C11 equatorial | 26.0
5: C1-C2-C4-S5 -180°; C2-C4-S5-C6 56°; C4-S5-C6-C7 62°; C10-C11-C12-O13 42°; C11-C12-N14-C15 -168°; S5 on C6 equatorial; C12 on C11 axial | 30.5